**Conformers of O=C(O[C@@H]1C[C@H]2CCS[C@@H]2[C@@H]([N+](=O)[O-])O1)C1CCNCC1, calculated (gas phase, atoms numbered as in the SMILES, hydrogens last, from a machine-learned potential, ±0.4 kJ/mol)**

conformer: shape | relative energy (kJ/mol)
1: O1-C2-O3-C4 0°; C2-O3-C4-C5 -84°; C10-C11-N12-O13 70°; O1-C2-C16-C17 114°; O3 on C4 axial; C7 on C6 equatorial; S9 on C10 equatorial; N12 on C11 equatorial; C2 on C16 equatorial | 0.0
2: O1-C2-O3-C4 5°; C2-O3-C4-C5 -153°; C10-C11-N12-O13 53°; O1-C2-C16-C17 67°; O3 on C4 axial; C7 on C6 equatorial; S9 on C10 equatorial; N12 on C11 equatorial; C2 on C16 equatorial | 3.0
3: O1-C2-O3-C4 7°; C2-O3-C4-C5 -158°; C10-C11-N12-O13 73°; O1-C2-C16-C17 -131° | 15.0
4: O1-C2-O3-C4 -6°; C2-O3-C4-C5 -76°; C10-C11-N12-O13 68°; O1-C2-C16-C17 30° | 16.4
5: O1-C2-O3-C4 8°; C2-O3-C4-C5 -149°; C10-C11-N12-O13 93°; O1-C2-C16-C17 -11° | 16.6